Bond strengths of O=C(O)CC=CC[N+](=O)[O-] (calculated, gas phase, 298.15 K, ±0.02 eV)

bond	radicals formed	bond dissociation enthalpy (eV)
C-O	O=[C]CC=CC[N+](=O)[O-] + hydroxyl radical, [OH]	4.752
C-C	O=[C]O + [CH2]C=CC[N+](=O)[O-]	3.369
C-C	[CH2]C(=O)O + [CH]=CC[N+](=O)[O-]	4.239
C-C	[CH]=CCC(=O)O + [CH2][N+](=O)[O-]	4.387
O-H	[O]C(=O)CC=CC[N+](=O)[O-] + hydrogen atom, [H]	4.790
C-H	O=C(O)[CH]C=CC[N+](=O)[O-] + hydrogen atom, [H]	3.572
C-H	O=C(O)C[C]=CC[N+](=O)[O-] + hydrogen atom, [H]	4.765
C-H	O=C(O)CC=[C]C[N+](=O)[O-] + hydrogen atom, [H]	4.837
C-H	O=C(O)CC=C[CH][N+](=O)[O-] + hydrogen atom, [H]	3.638
C-N	[CH2]C=CCC(=O)O + O=[N+][O-]	2.006